# Vibrations of CN1COC[C@@]23CCC[C@H]2CS[C@@]13[Si](C)(C)C, C13H25NOSSi (computed, gas phase, harmonic)

Vibrational wavenumbers, cm⁻¹: 41, 77, 94, 107, 121, 133, 146, 166, 176, 190, 197, 213, 222, 245, 247, 260, 268, 276, 302, 316, 337, 366, 403, 411, 450, 489, 505, 532, 592, 614, 640, 684, 690, 701, 706, 729, 735, 774, 777, 779, 850, 861, 864, 871, 878, 907, 914, 933, 991, 997, 1010, 1018, 1041, 1066, 1084, 1101, 1111, 1131, 1149, 1162, 1180, 1212, 1222, 1233, 1239, 1258, 1279, 1285, 1287, 1291, 1293, 1298, 1318, 1324, 1332, 1365, 1368, 1394, 1409, 1434, 1456, 1461, 1464, 1470, 1473, 1475, 1480, 1493, 1499, 1503, 1508, 1512, 1516, 1521, 1526, 2911, 2975, 3023, 3025, 3029, 3030, 3052, 3062, 3063, 3076, 3090, 3091, 3096, 3102, 3105, 3107, 3109, 3110, 3116, 3122, 3123, 3125, 3127, 3132, 3163
Zero-point energy: 230.2 kcal/mol
Entropy at 298.15 K (vibrations below 60 cm^-1 counted as 60): 574.2 J/(mol K)
Rotational constants (GHz): 0.516, 0.405, 0.349